Calculated reaction energies (gas phase, 298.15 K, machine-learned potential, ±0.03 eV)

reaction: type; reaction enthalpy (eV)
C=COCC=Cc1ccc(Cl)cc1 + C=CC=C = Clc1ccc(C=CCOC2CC=CCC2)cc1: Diels-Alder reaction with 1,3-butadiene; -1.626
C=COCC=Cc1ccc(Cl)cc1 + C=CC=C = C=COCC1CC=CCC1c1ccc(Cl)cc1: Diels-Alder reaction with 1,3-butadiene; -1.706
C=COCC=Cc1ccc(Cl)cc1 + Cl = C=COCCC(Cl)c1ccc(Cl)cc1: addition of hydrogen chloride to the C=C bond; -0.595
C=COCC=Cc1ccc(Cl)cc1 + ClCl = C=COCC=Cc1ccc(Cl)cc1Cl + Cl: chlorination of the aromatic ring; -1.221
C=COCC=Cc1ccc(Cl)cc1 + [H][H] = CCOCC=Cc1ccc(Cl)cc1: hydrogenation of the C=C bond; -1.176
C=COCC=Cc1ccc(Cl)cc1 + C = C=COCC + C=Cc1ccc(Cl)cc1: exchange of groups with methane; 0.145
C=COCC=Cc1ccc(Cl)cc1 + [H][H] = C=COCCCc1ccc(Cl)cc1: hydrogenation of the C=C bond; -1.239
C=COCC=Cc1ccc(Cl)cc1 + O = C=COCCC(O)c1ccc(Cl)cc1: addition of water to the C=C bond; -0.374
C=COCC=Cc1ccc(F)cc1 + [H][H] = C=COCCCc1ccc(F)cc1: hydrogenation of the C=C bond; -1.202
C=COCC=Cc1ccc(F)cc1 + C=CC=C = C=COCC1CC=CCC1c1ccc(F)cc1: Diels-Alder reaction with 1,3-butadiene; -1.704
C=COCC=Cc1ccc(F)cc1 + ClCl = C=COCC=Cc1ccc(F)cc1Cl + Cl: chlorination of the aromatic ring; -1.222
C=COCC=Cc1ccc(F)cc1 + O = C=COCCC(O)c1ccc(F)cc1: addition of water to the C=C bond; -0.426
C=COCC=Cc1ccc(F)cc1 + Br = CC(Br)OCC=Cc1ccc(F)cc1: addition of hydrogen bromide to the C=C bond; -0.873
C=COCC=Cc1ccc(F)cc1 + O = OCCOCC=Cc1ccc(F)cc1: addition of water to the C=C bond; -0.267
C=COCC=Cc1ccc(F)cc1 + O[N+](=O)[O-] = C=COCC=Cc1ccc(F)cc1[N+](=O)[O-] + O: nitration of the aromatic ring with nitric acid; -1.086
C=COCC=Cc1ccc(F)cc1 + C = C=COCC + C=Cc1ccc(F)cc1: exchange of groups with methane; 0.145
C=COCC=Cc1ccco1 + Cl = C=COCCC(Cl)c1ccco1: addition of hydrogen chloride to the C=C bond; -0.449
C=COCC=Cc1ccco1 + C = C=COCC + C=Cc1ccco1: exchange of groups with methane; 0.140
C=COCC=Cc1ccco1 + ClCl = C=COC(Cl)C=Cc1ccco1 + Cl: chlorination of a saturated carbon; -1.352
C=COCC=Cc1ccco1 + ClCl = C=COCC=Cc1occc1Cl + Cl: chlorination of the aromatic ring; -1.174
C=COCC=Cc1ccco1 + O = C=COCCC(O)c1ccco1: addition of water to the C=C bond; -0.339
C=COCC=Cc1ccco1 + [H][H] = CCOCC=Cc1ccco1: hydrogenation of the C=C bond; -1.167
C=COCC=Cc1ccco1 + Br = BrCCOCC=Cc1ccco1: addition of hydrogen bromide to the C=C bond; -0.550
C=COCC=Cc1ccco1 + BrBr = BrCC(Br)OCC=Cc1ccco1: addition of bromine to the C=C bond; -1.215
C=COCC=Cc1cccs1 + [H][H] = CCOCC=Cc1cccs1: hydrogenation of the C=C bond; -1.168
C=COCC=Cc1cccs1 + O[N+](=O)[O-] = C=COCC=Cc1ccc([N+](=O)[O-])s1 + O: nitration of the aromatic ring with nitric acid; -1.172
C=COCC=Cc1cccs1 + O[N+](=O)[O-] = C=COCC=Cc1sccc1[N+](=O)[O-] + O: nitration of the aromatic ring with nitric acid; -1.188
C=COCC=Cc1cccs1 + Br = C=COCCC(Br)c1cccs1: addition of hydrogen bromide to the C=C bond; -0.623
C=COCC=Cc1cccs1 + ClCl = C=COCC=Cc1sccc1Cl + Cl: chlorination of the aromatic ring; -1.221
C=COCC=Cc1cccs1 + Cl = C=COCCC(Cl)c1cccs1: addition of hydrogen chloride to the C=C bond; -0.541
C=COCC=Cc1cccs1 + C = C=COCC + C=Cc1cccs1: exchange of groups with methane; 0.146
C=COCC=Cc1cccs1 + C=CC=C = C1=CCC(OCC=Cc2cccs2)CC1: Diels-Alder reaction with 1,3-butadiene; -1.627
C=COCC=Cc1ccncc1 + C=CC=C = C=COCC1CC=CCC1c1ccncc1: Diels-Alder reaction with 1,3-butadiene; -1.711
C=COCC=Cc1ccncc1 + ClCl = C=COC(Cl)C=Cc1ccncc1 + Cl: chlorination of a saturated carbon; -1.330
C=COCC=Cc1ccncc1 + O = OCCOCC=Cc1ccncc1: addition of water to the C=C bond; -0.248
C=COCC=Cc1ccncc1 + Cl = CC(Cl)OCC=Cc1ccncc1: addition of hydrogen chloride to the C=C bond; -0.757
C=COCC=Cc1ccncc1 + [H][H] = CCOCC=Cc1ccncc1: hydrogenation of the C=C bond; -1.181
C=COCC=Cc1ccncc1 + BrBr = BrCC(Br)OCC=Cc1ccncc1: addition of bromine to the C=C bond; -1.215
C=COCC=Cc1ccncc1 + Br = CC(Br)OCC=Cc1ccncc1: addition of hydrogen bromide to the C=C bond; -0.854
C=COCC=Cc1ccncc1 + O = C=COCCC(O)c1ccncc1: addition of water to the C=C bond; -0.425
CC(=O)OC=CN + [H][H] = CC(=O)OCCN: hydrogenation of the C=C bond; -1.071
CC(=O)OC=CN + Cl = CC(=O)OCC(N)Cl: addition of hydrogen chloride to the C=C bond; -0.680
CC(=O)OC=CN + ClCl = NC=COC(=O)CCl + Cl: chlorination of a saturated carbon; -0.996
CC(=O)OC=CN + Br = CC(=O)OC(Br)CN: addition of hydrogen bromide to the C=C bond; -0.549
CC(=O)OC=CN + Br = CC(=O)OCC(N)Br: addition of hydrogen bromide to the C=C bond; -0.774
CC(=O)OC=CN + C=CC=C = CC(=O)OC1CC=CCC1N: Diels-Alder reaction with 1,3-butadiene; -1.698
CC(=O)OC=CN + Cl = CC(=O)OC(Cl)CN: addition of hydrogen chloride to the C=C bond; -0.492
CC(=O)OC=CN + O = CC(=O)OC(O)CN: addition of water to the C=C bond; -0.644